# Geometry and vibrations of O=S(=O)(Nc1ccc(Oc2ccccc2)cc1)c1ncn[nH]1, C14H12N4O3S (computed, gas phase, Å, at the energy minimum)

34
O=S(=O)(Nc1ccc(Oc2ccccc2)cc1)c1ncn[nH]1
C 2.3504 4.5138 -0.6755
C 0.9763 2.5490 0.7423
N -0.7177 -3.4383 -1.0701
O -2.5637 -4.9176 -0.4349
H 1.5225 -3.4170 0.3356
C 2.0834 2.2208 -0.0320
H 2.9561 -1.4249 0.8019
C -3.8043 -0.8002 0.5973
C 1.2393 4.8575 0.0858
H 2.8878 5.2737 -1.2247
N -2.5521 -1.9598 1.7789
H 0.4558 1.7789 1.2940
C 1.7146 -0.0963 -0.3170
N -3.3120 -0.8526 1.8265
C 2.7755 3.1909 -0.7412
H 0.3145 1.0155 -1.5106
N -3.4066 -1.8041 -0.2277
S -1.6978 -3.9474 0.1302
C 2.0607 -1.3394 0.2042
H -1.2275 -3.4179 -1.9442
H -1.1368 -0.9485 -1.9232
C 0.5556 3.8723 0.7921
C -2.6262 -2.5139 0.5612
H 0.9095 5.8850 0.1323
O -0.9091 -4.2033 1.2889
H -4.4694 -0.0132 0.2903
H -0.3047 4.1333 1.3918
C 0.1158 -2.2995 -0.8266
H -2.0195 -2.2807 2.5700
H 3.6350 2.9009 -1.3278
C -0.2307 -1.0553 -1.3419
C 0.5766 0.0502 -1.1036
C 1.2668 -2.4450 -0.0591
O 2.5821 0.9334 -0.0632

Harmonic vibrations (cm^-1): 9, 19, 25, 41, 64, 66, 90, 122, 167, 174, 222, 252, 292, 321, 343, 362, 407, 418, 425, 432, 433, 490, 512, 541, 553, 596, 619, 626, 635, 647, 678, 705, 705, 720, 733, 762, 803, 826, 835, 845, 872, 887, 908, 924, 928, 960, 973, 980, 984, 1003, 1019, 1033, 1034, 1043, 1094, 1123, 1123, 1171, 1182, 1185, 1195, 1209, 1230, 1244, 1272, 1289, 1297, 1305, 1313, 1331, 1349, 1380, 1393, 1443, 1472, 1482, 1491, 1528, 1541, 1545, 1636, 1642, 1647, 1661, 3186, 3187, 3193, 3202, 3207, 3209, 3211, 3215, 3221, 3278, 3559, 3651
Zero-point energy: 6.891 eV
Entropy at 298.15 K (vibrations below 60 cm^-1 counted as 60): 578.7 J/(mol K)
Rotational constants (GHz): 0.555, 0.144, 0.124